# Bond dissociation enthalpies of SC1CN(S)CCO1, computed (isolated molecules, 298.15 K, from a machine-learned potential, ±0.5 kcal/mol)

bond: radicals formed | bond dissociation enthalpy (kcal/mol)
C-S: sulfanyl radical, [SH] + SN1C[CH]OCC1 | 70.6
N-S: SC1C[N]CCO1 + sulfanyl radical, [SH] | 60.0
S-H: [S]C1CN(S)CCO1 + hydrogen atom, [H] | 85.1
C-H: S[C]1CN(S)CCO1 + hydrogen atom, [H] | 91.4
C-H: SC1[CH]N(S)CCO1 + hydrogen atom, [H] | 90.5
S-H: [S]N1CCOC(S)C1 + hydrogen atom, [H] | 68.1
C-H: SC1CN(S)[CH]CO1 + hydrogen atom, [H] | 93.2
C-H: SC1CN(S)C[CH]O1 + hydrogen atom, [H] | 96.5